Conformers of CC(C)(C)[C@H]1CCC[C@@H](/C=C\c2nnon2)C1, calculated (isolated molecules, atoms numbered as in the SMILES, hydrogens last, ±0.1 kcal/mol)

conformer	shape	relative energy (kcal/mol)
1	C1-C2-C5-C6 178°; C8-C9-C10-C11 -149°; C10-C11-C12-N13 169°; C2 on C5 equatorial; C10 on C9 equatorial	0.00
2	C1-C2-C5-C6 55°; C8-C9-C10-C11 -91°; C10-C11-C12-N13 -169°; C2 on C5 equatorial; C10 on C9 equatorial	0.22
3	C1-C2-C5-C6 58°; C8-C9-C10-C11 -101°; C10-C11-C12-N13 12°; C2 on C5 equatorial; C10 on C9 equatorial	0.37
4	C1-C2-C5-C6 177°; C8-C9-C10-C11 65°; C10-C11-C12-N13 -1°; C2 on C5 equatorial; C10 on C9 equatorial	4.02